# Reaction energies, calculated (isolated molecules, 298.15 K, from a machine-learned potential, ±0.7 kcal/mol)

| reaction | type | ΔH (kcal/mol) | Gibbs energy of reaction (kcal/mol) |
| --- | --- | --- | --- |
| C=CC(N=C=O)OC(C)=O + hydrogen bromide, Br = CC(=O)OC(CCBr)N=C=O | addition of hydrogen bromide to the C=C bond | -16.5 | -6.2 |
| CC(=O)NCCCCCC(=O)O + methanol, CO = COC(=O)CCCCCNC(C)=O + water, O | esterification with methanol | -5.2 | -4.6 |